Reaction enthalpies from bond strengths, calculated (gas phase, 298.15 K, bond dissociation enthalpies in kcal/mol, machine-learned potential, ±0.5 kcal/mol)

CC(C)(C)COCC=O + chlorine, ClCl -> chloromethane, CCl + CC(C)(Cl)COCC=O: ΔH -22.7 kcal/mol
  broken: C-C in CC(C)(C)COCC=O 88.5, Cl-Cl in chlorine, ClCl 57.8
  formed: C-Cl in chloromethane, CCl 83.6, C-Cl in CC(C)(Cl)COCC=O 85.4

CC(C)C1CN([N+](=O)[O-])CCO1 + water, O -> CC(C)C1CN(O)CCO1 + O=[NH+][O-]: ΔH 33.4 kcal/mol
  broken: N-N in CC(C)C1CN([N+](=O)[O-])CCO1 48.0, O-H in water, O 118.6
  formed: N-O in CC(C)C1CN(O)CCO1 62.8, N-H in O=[NH+][O-] 70.4